Electron affinities of radicals, calculated (gas phase, 298.15 K, machine-learned potential, ±2 kJ/mol)

radical	anion	electron affinity (kJ/mol)
COC(=O)[C](C)CCN	COC(=O)[C-](C)CCN	152
COC(=O)C(C)CC[NH]	COC(=O)C(C)CC[NH-]	90
CN(C)C([NH])(O)CC(F)F	CN(C)C([NH-])(O)CC(F)F	192
CN(C)C(N)([O])CC(F)F	CN(C)C(N)([O-])CC(F)F	266